Calculated conformers (isolated molecules, atoms numbered as in the SMILES, hydrogens last, ±0.4 kJ/mol)

CC(C)CC[S@](C)=O

conformer: shape, ΔE (kJ/mol)
1: C1-C2-C4-C5 60°; C2-C4-C5-S6 62°; C4-C5-S6-C7 170°, 0.0
2: C1-C2-C4-C5 -174°; C2-C4-C5-S6 178°; C4-C5-S6-C7 176°, 0.6
3: C1-C2-C4-C5 -175°; C2-C4-C5-S6 159°; C4-C5-S6-C7 64°, 1.7
4: C1-C2-C4-C5 64°; C2-C4-C5-S6 -177°; C4-C5-S6-C7 175°, 2.8
5: C1-C2-C4-C5 176°; C2-C4-C5-S6 -162°; C4-C5-S6-C7 -67°, 2.9

CC(=O)NCC(=O)[C@H](C)O

1: C1-C2-N4-C5 179°; C2-N4-C5-C6 175°; N4-C5-C6-O7 9°; C5-C6-C8-C9 -51°; C6-C8-O10-H21 -10°; hydrogen bond O10-H···O7 2.03 Å, 0.0
2: C1-C2-N4-C5 174°; C2-N4-C5-C6 -58°; N4-C5-C6-O7 -54°; C5-C6-C8-C9 87°; C6-C8-O10-H21 -46°; hydrogen bond O10-H···O3 1.95 Å, 1.1
3: C1-C2-N4-C5 -175°; C2-N4-C5-C6 56°; N4-C5-C6-O7 55°; C5-C6-C8-C9 154°; C6-C8-O10-H21 51°; hydrogen bond O10-H···O3 1.96 Å, 2.9
4: C1-C2-N4-C5 -170°; C2-N4-C5-C6 69°; N4-C5-C6-O7 23°; C5-C6-C8-C9 -53°; C6-C8-O10-H21 -9°; hydrogen bond O10-H···O7 2.03 Å, 3.7
5: C1-C2-N4-C5 171°; C2-N4-C5-C6 -71°; N4-C5-C6-O7 -23°; C5-C6-C8-C9 -76°; C6-C8-O10-H21 18°; hydrogen bond O10-H···O7 2.06 Å, 3.9

CN(C)CC(=O)/C=C/Cc1ccccc1

1: C1-N2-C4-C5 68°; N2-C4-C5-O6 -140°; C4-C5-C7-C8 177°; C7-C8-C9-C10 -1°; C8-C9-C10-C11 -90°, 0.0
2: C1-N2-C4-C5 67°; N2-C4-C5-O6 -140°; C4-C5-C7-C8 -176°; C7-C8-C9-C10 3°; C8-C9-C10-C11 -90°, 0.1
3: C1-N2-C4-C5 -170°; N2-C4-C5-O6 -142°; C4-C5-C7-C8 -178°; C7-C8-C9-C10 -118°; C8-C9-C10-C11 70°, 1.4
4: C1-N2-C4-C5 67°; N2-C4-C5-O6 -142°; C4-C5-C7-C8 -170°; C7-C8-C9-C10 -112°; C8-C9-C10-C11 72°, 1.5
5: C1-N2-C4-C5 -170°; N2-C4-C5-O6 -142°; C4-C5-C7-C8 -175°; C7-C8-C9-C10 -115°; C8-C9-C10-C11 -96°, 1.6

CN(C)CC(=O)/C=C\Cc1ccccc1

1: C1-N2-C4-C5 -172°; N2-C4-C5-O6 -135°; C4-C5-C7-C8 165°; C7-C8-C9-C10 105°; C8-C9-C10-C11 97°, 0.0
2: C1-N2-C4-C5 66°; N2-C4-C5-O6 -137°; C4-C5-C7-C8 175°; C7-C8-C9-C10 101°; C8-C9-C10-C11 92°, 0.2
3: C1-N2-C4-C5 -65°; N2-C4-C5-O6 137°; C4-C5-C7-C8 178°; C7-C8-C9-C10 -98°; C8-C9-C10-C11 -89°, 0.5
4: C1-N2-C4-C5 67°; N2-C4-C5-O6 -139°; C4-C5-C7-C8 -157°; C7-C8-C9-C10 80°; C8-C9-C10-C11 -108°, 1.6
5: C1-N2-C4-C5 68°; N2-C4-C5-O6 -136°; C4-C5-C7-C8 -159°; C7-C8-C9-C10 130°; C8-C9-C10-C11 -49°, 2.3

C#CC[C@H]1NC(=O)[C@@H]1CCO

1: C2-C3-C4-N5 66°; C6-C8-C9-C10 69°; C8-C9-C10-O11 -75°; C9-C10-O11-H22 59°; hydrogen bond O11-H···O7 1.93 Å, 0.0
2: C2-C3-C4-N5 -171°; C6-C8-C9-C10 69°; C8-C9-C10-O11 -75°; C9-C10-O11-H22 58°; hydrogen bond O11-H···O7 1.94 Å, 0.6
3: C2-C3-C4-N5 -53°; C6-C8-C9-C10 69°; C8-C9-C10-O11 -74°; C9-C10-O11-H22 59°; hydrogen bond O11-H···O7 1.94 Å, 2.6
4: C2-C3-C4-N5 66°; C6-C8-C9-C10 180°; C8-C9-C10-O11 58°; C9-C10-O11-H22 175°, 7.0
5: C2-C3-C4-N5 -171°; C6-C8-C9-C10 -65°; C8-C9-C10-O11 45°; C9-C10-O11-H22 52°, 9.7

C[C@H]([C@H](C)c1nc(S(C)(=O)=O)c(C=O)cc1O)[C@@H](CO)N(C)C

1: C1-C2-C3-C4 54°; C2-C3-C5-N6 84°; N6-C7-S8-C9 16°; C7-C12-C13-O14 -21°; C15-C16-O17-H37 -146°; hydrogen bond O17-H···N21 1.70 Å, 0.0
2: C1-C2-C3-C4 118°; C2-C3-C5-N6 100°; N6-C7-S8-C9 -102°; C7-C12-C13-O14 -38°; C15-C16-O17-H37 -161°; hydrogen bond O17-H···N21 1.71 Å, 8.7
3: C1-C2-C3-C4 47°; C2-C3-C5-N6 34°; N6-C7-S8-C9 -49°; C7-C12-C13-O14 -179°; C15-C16-O17-H37 -2°; hydrogen bond O20-H···N21 2.05 Å, 10.4
4: C1-C2-C3-C4 -76°; C2-C3-C5-N6 106°; N6-C7-S8-C9 -90°; C7-C12-C13-O14 -178°; C15-C16-O17-H37 2°; hydrogen bond O20-H···N6 1.94 Å, 15.5
5: C1-C2-C3-C4 72°; C2-C3-C5-N6 -92°; N6-C7-S8-C9 71°; C7-C12-C13-O14 -179°; C15-C16-O17-H37 0°; hydrogen bond O20-H···N6 2.06 Å, 16.5